Bond lengths and angles (computed, isolated molecules, atoms numbered as in the SMILES, hydrogens last)

O[C@@H](C1CCSCC1)N1CC[C@H]2OCC[C@]2(Oc2cnncn2)C1

bond: length (Å)
O1-C2: 1.433
C2-C3: 1.528
C3-C4: 1.528
C4-C5: 1.526
C5-S6: 1.825
S6-C7: 1.807
C7-C8: 1.526
C2-N9: 1.448
N9-C10: 1.464
C10-C11: 1.528
C11-C12: 1.504
C12-O13: 1.408
O13-C14: 1.437
C14-C15: 1.545
C15-C16: 1.521
C16-O17: 1.451
O17-C18: 1.324
C18:C19: 1.415
C19:N20: 1.311
N20:N21: 1.350
N21:C22: 1.317
C22:N23: 1.348
C16-C24: 1.517
C8-C3: 1.547
C24-N9: 1.463
C16-C12: 1.520
N23:C18: 1.313
O1-H25: 0.959
C2-H26: 1.092
C3-H27: 1.092
C4-H28: 1.088
C4-H29: 1.091
C5-H30: 1.089
C5-H31: 1.089
C7-H32: 1.090
C7-H33: 1.089
C8-H34: 1.089
C8-H35: 1.092
C10-H36: 1.104
C10-H37: 1.090
C11-H38: 1.088
C11-H39: 1.089
C12-H40: 1.102
C14-H41: 1.090
C14-H42: 1.088
C15-H43: 1.085
C15-H44: 1.090
C19-H45: 1.081
C22-H46: 1.081
C24-H47: 1.099
C24-H48: 1.085

angle: value (degrees)
O1-C2-C3: 105.8
O1-C2-N9: 113.0
C3-C2-N9: 113.8
C2-C3-C4: 112.3
C2-C3-C8: 110.3
C4-C3-C8: 110.9
C3-C4-C5: 114.0
C4-C5-S6: 113.0
C5-S6-C7: 98.3
S6-C7-C8: 112.6
C7-C8-C3: 113.8
C2-N9-C10: 111.2
C2-N9-C24: 113.5
C10-N9-C24: 112.7

O[C@@H]([C@@H]1CN1)[C@@]12CCCC[C@H]1C2

bond: length (Å)
O1-C2: 1.414
C2-C3: 1.517
C3-C4: 1.475
C4-N5: 1.476
C2-C6: 1.522
C6-C7: 1.511
C7-C8: 1.563
C8-C9: 1.561
C9-C10: 1.559
C10-C11: 1.504
C11-C12: 1.505
N5-C3: 1.470
C11-C6: 1.501
C12-C6: 1.524
O1-H13: 0.968
C2-H14: 1.098
C3-H15: 1.082
C4-H16: 1.080
C4-H17: 1.080
N5-H18: 1.011
C7-H19: 1.092
C7-H20: 1.092
C8-H21: 1.092
C8-H22: 1.085
C9-H23: 1.094
C9-H24: 1.091
C10-H25: 1.088
C10-H26: 1.091
C11-H27: 1.088
C12-H28: 1.081
C12-H29: 1.082

angle: value (degrees)
O1-C2-C3: 109.1
O1-C2-C6: 113.8
C3-C2-C6: 109.7
C2-C3-C4: 121.5
C2-C3-N5: 113.9
C4-C3-N5: 60.1
C3-C4-N5: 59.8
C4-N5-C3: 60.1
C2-C6-C7: 117.1
C2-C6-C11: 117.3
C2-C6-C12: 107.3
C7-C6-C11: 106.5
C7-C6-C12: 133.9
C11-C6-C12: 59.7

O[C@@H]([C@H]1CN1)[C@@]12CCCC[C@H]1C2

bond: length (Å)
O1-C2: 1.412
C2-C3: 1.520
C3-C4: 1.475
C4-N5: 1.475
C2-C6: 1.531
C6-C7: 1.511
C7-C8: 1.564
C8-C9: 1.561
C9-C10: 1.558
C10-C11: 1.504
C11-C12: 1.507
N5-C3: 1.472
C11-C6: 1.499
C12-C6: 1.522
O1-H13: 0.969
C2-H14: 1.093
C3-H15: 1.082
C4-H16: 1.080
C4-H17: 1.080
N5-H18: 1.011
C7-H19: 1.092
C7-H20: 1.093
C8-H21: 1.092
C8-H22: 1.085
C9-H23: 1.091
C9-H24: 1.093
C10-H25: 1.091
C10-H26: 1.088
C11-H27: 1.088
C12-H28: 1.082
C12-H29: 1.081

angle: value (degrees)
O1-C2-C3: 108.9
O1-C2-C6: 116.3
C3-C2-C6: 108.7
C2-C3-C4: 121.2
C2-C3-N5: 113.7
C4-C3-N5: 60.1
C3-C4-N5: 59.9
C4-N5-C3: 60.0
C2-C6-C7: 116.6
C2-C6-C11: 117.4
C2-C6-C12: 107.5
C7-C6-C11: 106.8
C7-C6-C12: 134.1
C11-C6-C12: 59.9